Effects of one substituent, calculated (isolated molecules, 298.15 K, ±0.02 eV)

Bond dissociation enthalpy

substituent: molecule; product; bond dissociation enthalpy (eV)
vinyl: C=CCCCCNC(C)=O; [CH2]C=C + [CH2]CCNC(C)=O; 3.230
phenyl: CC(=O)NCCCCc1ccccc1; [CH2]CCNC(C)=O + [CH2]c1ccccc1; 3.382
ethynyl: C#CCCCCNC(C)=O; C#C[CH2] + [CH2]CCNC(C)=O; 3.417
methylthio: CSCCCCNC(C)=O; [CH2]SC + [CH2]CCNC(C)=O; 3.561
mercapto: CC(=O)NCCCCS; [CH2]CCNC(C)=O + [CH2]S; 3.595
amino: CC(=O)NCCCCN; [CH2]CCNC(C)=O + [CH2]N; 3.598
formyl: CC(=O)NCCCCC=O; [CH2]CCNC(C)=O + [CH2]C=O; 3.608
dimethylamino: CC(=O)NCCCCN(C)C; [CH2]CCNC(C)=O + [CH2]N(C)C; 3.614
cyano: CC(=O)NCCCCC#N; [CH2]CCNC(C)=O + [CH2]C#N; 3.677
acetyl: CC(=O)CCCCNC(C)=O; [CH2]C(C)=O + [CH2]CCNC(C)=O; 3.708
acetamido: CC(=O)NCCCCNC(C)=O; [CH2]NC(C)=O + [CH2]CCNC(C)=O; 3.768
methoxycarbonyl: COC(=O)CCCCNC(C)=O; [CH2]C(=O)OC + [CH2]CCNC(C)=O; 3.772
carboxy: CC(=O)NCCCCC(=O)O; [CH2]CCNC(C)=O + [CH2]C(=O)O; 3.773
cyclopropyl: CC(=O)NCCCCC1CC1; [CH2]CCNC(C)=O + [CH2]C1CC1; 3.788
methoxy: COCCCCNC(C)=O; [CH2]OC + [CH2]CCNC(C)=O; 3.823
methyl: CCCCCNC(C)=O; [CH2]C + [CH2]CCNC(C)=O; 3.831
isopropyl: CC(=O)NCCCCC(C)C; [CH2]CCNC(C)=O + [CH2]C(C)C; 3.836
ethyl: CCCCCCNC(C)=O; [CH2]CC + [CH2]CCNC(C)=O; 3.864
aminomethyl: CC(=O)NCCCCCN; [CH2]CCNC(C)=O + [CH2]CN; 3.865
nitrosooxy: CC(=O)NCCCCON=O; [CH2]CCNC(C)=O + [CH2]ON=O; 3.872
H: CCCCNC(C)=O; [CH3] + [CH2]CCNC(C)=O; 3.877
tert-butyl: CC(=O)NCCCCC(C)(C)C; [CH2]CCNC(C)=O + [CH2]C(C)(C)C; 3.881
carbamoyl: CC(=O)NCCCCC(N)=O; [CH2]CCNC(C)=O + [CH2]C(N)=O; 3.886
hydroxy: CC(=O)NCCCCO; [CH2]CCNC(C)=O + [CH2]O; 3.889
chloro: CC(=O)NCCCCCl; [CH2]CCNC(C)=O + [CH2]Cl; 3.900
benzyl: CC(=O)NCCCCCc1ccccc1; [CH2]CCNC(C)=O + [CH2]Cc1ccccc1; 3.914
bromo: CC(=O)NCCCCBr; [CH2]CCNC(C)=O + [CH2]Br; 3.955
hydroxymethyl: CC(=O)NCCCCCO; [CH2]CCNC(C)=O + [CH2]CO; 3.960
acetoxy: CC(=O)NCCCCOC(C)=O; [CH2]CCNC(C)=O + [CH2]OC(C)=O; 3.972
nitro: CC(=O)NCCCC[N+](=O)[O-]; [CH2]CCNC(C)=O + [CH2][N+](=O)[O-]; 3.989
fluoro: CC(=O)NCCCCF; [CH2]CCNC(C)=O + [CH2]F; 4.028
trifluoromethyl: CC(=O)NCCCCC(F)(F)F; [CH2]CCNC(C)=O + [CH2]C(F)(F)F; 4.054
methylsulfonyl: CC(=O)NCCCCS(C)(=O)=O; [CH2]CCNC(C)=O + [CH2]S(C)(=O)=O; 4.103

substituent: molecule; product; bond dissociation enthalpy (eV)
methyl: CCC(=O)N(C)CCO; CC[C]=O + C[N]CCO; 3.871
tert-butyl: CN(CCO)C(=O)CC(C)(C)C; C[N]CCO + CC(C)(C)C[C]=O; 3.878
amino: CN(CCO)C(=O)CN; C[N]CCO + NC[C]=O; 3.893
cyclopropyl: CN(CCO)C(=O)CC1CC1; C[N]CCO + O=[C]CC1CC1; 3.894
bromo: CN(CCO)C(=O)CBr; C[N]CCO + O=[C]CBr; 3.895
vinyl: C=CCC(=O)N(C)CCO; C=CC[C]=O + C[N]CCO; 3.907
H: CC(=O)N(C)CCO; C[C]=O + C[N]CCO; 3.910
allyl: C=CCCC(=O)N(C)CCO; C=CCC[C]=O + C[N]CCO; 3.911
ethyl: CCCC(=O)N(C)CCO; CCC[C]=O + C[N]CCO; 3.912
isopropyl: CC(C)CC(=O)N(C)CCO; CC(C)C[C]=O + C[N]CCO; 3.914
chloro: CN(CCO)C(=O)CCl; C[N]CCO + O=[C]CCl; 3.915
mercapto: CN(CCO)C(=O)CS; C[N]CCO + O=[C]CS; 3.916
methoxy: COCC(=O)N(C)CCO; COC[C]=O + C[N]CCO; 3.925
trifluoromethyl: CN(CCO)C(=O)CC(F)(F)F; C[N]CCO + O=[C]CC(F)(F)F; 3.938
fluoro: CN(CCO)C(=O)CF; C[N]CCO + O=[C]CF; 3.946
propynyl: CC#CCC(=O)N(C)CCO; CC#CC[C]=O + C[N]CCO; 3.960
dimethylamino: CN(C)CC(=O)N(C)CCO; CN(C)C[C]=O + C[N]CCO; 3.962
methylthio: CSCC(=O)N(C)CCO; CSC[C]=O + C[N]CCO; 3.969
ethynyl: C#CCC(=O)N(C)CCO; C#CC[C]=O + C[N]CCO; 3.972
phenyl: CN(CCO)C(=O)Cc1ccccc1; C[N]CCO + O=[C]Cc1ccccc1; 3.978
benzyl: CN(CCO)C(=O)CCc1ccccc1; C[N]CCO + O=[C]CCc1ccccc1; 3.979
4-chlorophenyl: CN(CCO)C(=O)Cc1ccc(Cl)cc1; C[N]CCO + O=[C]Cc1ccc(Cl)cc1; 3.985
formyl: CN(CCO)C(=O)CC=O; C[N]CCO + O=[C]CC=O; 3.993
methoxycarbonyl: COC(=O)CC(=O)N(C)CCO; COC(=O)C[C]=O + C[N]CCO; 3.993
hydroxymethyl: CN(CCO)C(=O)CCO; C[N]CCO + O=[C]CCO; 4.005
acetoxy: CC(=O)OCC(=O)N(C)CCO; CC(=O)OC[C]=O + C[N]CCO; 4.005
nitro: CN(CCO)C(=O)C[N+](=O)[O-]; C[N]CCO + O=[C]C[N+](=O)[O-]; 4.008
acetyl: CC(=O)CC(=O)N(C)CCO; CC(=O)C[C]=O + C[N]CCO; 4.009
cyano: CN(CCO)C(=O)CC#N; C[N]CCO + N#CC[C]=O; 4.020
aminomethyl: CN(CCO)C(=O)CCN; C[N]CCO + NCC[C]=O; 4.031
hydroxy: CN(CCO)C(=O)CO; C[N]CCO + O=[C]CO; 4.044
carboxy: CN(CCO)C(=O)CC(=O)O; C[N]CCO + O=[C]CC(=O)O; 4.054
acetamido: CC(=O)NCC(=O)N(C)CCO; CC(=O)NC[C]=O + C[N]CCO; 4.090
carbamoyl: CN(CCO)C(=O)CC(N)=O; C[N]CCO + NC(=O)C[C]=O; 4.090
methylsulfonyl: CN(CCO)C(=O)CS(C)(=O)=O; C[N]CCO + CS(=O)(=O)C[C]=O; 4.176

Hydrogenation of the C=N bond with [H][H]

substituent: molecule; product; reaction enthalpy (eV)
H: CN(C)CC=N; CN(C)CCN; -0.997
silyl: CN(C)CC(=N)[SiH3]; CN(C)CC(N)[SiH3]; -0.928
carbamoyl: CN(C)CC(=N)C(N)=O; CN(C)CC(N)C(N)=O; -0.925
methylsulfinyl: CN(C)CC(=N)S(C)=O; CN(C)CC(N)S(C)=O; -0.913
2-thienyl: CN(C)CC(=N)c1cccs1; CN(C)CC(N)c1cccs1; -0.810
methoxy: COC(=N)CN(C)C; COC(N)CN(C)C; -0.491